## Calculated geometry of O=[N+]([O-])c1ccc([C@H]2C[N@@]2CF)cc1, C9H9FN2O2 (isolated molecules, Å, at the energy minimum)

Rotational constants (GHz): 1.767, 0.355, 0.348

23
C9H9FN2O2
H 2.29 -2.11 0.41
H -2.77 0.65 -0.18
C 0.50 0.22 2.12
C -0.00 0.94 1.04
H -0.49 1.36 -3.61
C -2.52 0.31 -1.18
H 0.07 2.41 -1.39
H -0.52 -0.29 -2.80
H -0.63 1.80 1.22
O 2.59 -2.58 2.73
C 1.13 -0.53 -0.50
H 1.37 -0.82 -1.51
N 1.85 -1.64 2.99
O 1.52 -1.30 4.11
C -0.62 0.78 -2.70
C 1.65 -1.26 0.57
H -3.41 0.20 -1.79
C 1.31 -0.87 1.86
H 0.27 0.48 3.14
C -0.26 1.38 -1.39
F -1.96 -0.96 -1.06
N -1.66 1.26 -1.80
C 0.30 0.57 -0.27